Calculated reaction energies (isolated molecules, 298.15 K, machine-learned potential, ±2 kJ/mol)

reaction                                                                     type                                                          reaction enthalpy (kJ/mol)
C=COCC(C)(Br)CCl -> C=COCC(=C)CCl + hydrogen bromide, Br                     reverse of the addition of hydrogen bromide to the C=C bond   82.2
C=COCC(=C)C(Cl)Cl + hydrogen chloride, Cl -> C=COCC(=C)CCl + chlorine, ClCl  reverse of the chlorination of a saturated carbon             107.4
C=COCC(=C)CO + hydrogen chloride, Cl -> C=COCC(=C)CCl + water, O             reverse of the exchange of chlorine for hydroxyl              -25.6
C=C(CCl)COCC -> C=COCC(=C)CCl + hydrogen, [H][H]                             reverse of the hydrogenation of the C=C bond                  113.6
C=C(CCl)COC1CC=CCC1 -> C=COCC(=C)CCl + 1,3-butadiene, C=CC=C                 reverse of the Diels-Alder reaction with 1,3-butadiene        158.5
C=COCC(CCl)CCl -> C=COCC(=C)CCl + hydrogen chloride, Cl                      reverse of the addition of hydrogen chloride to the C=C bond  60.9
C=C(CCl)COC(C)O -> C=COCC(=C)CCl + water, O                                  reverse of the addition of water to the C=C bond              70.3
C=CCOC=C + chloroethane, CCCl -> C=COCC(=C)CCl + methane, C                  reverse of the exchange of groups with methane                -21.6